Tautomeric equilibria (computed, gas phase, 298.15 K, from a machine-learned potential, ±0.016 eV)

tautomer A       tautomer B       ΔH (A to B) (eV)  ΔG (A to B) (eV)  B at equilibrium (%)
O=CC(O)C(O)CO    O=C(CO)C(O)CO    -0.097            -0.126            >99
OCC(O)=C(O)CO    O=C(CO)C(O)CO    -0.459            -0.444            >99
OC=C(O)C(O)CO    O=C(CO)C(O)CO    -0.398            -0.422            >99
C=C(O)C(C=O)=CC  C=CC(C=O)C(C)=O  -0.084            -0.154            >99
C=CC(C=O)C(=C)O  C=CC(C=O)C(C)=O  -0.456            -0.495            >99
C=CC(=CO)C(=C)O  C=CC(C=O)C(C)=O  -0.447            -0.519            >99
C=CC(=CO)C(C)=O  C=CC(C=O)C(C)=O  0.306             0.235             <1
NCN=C(O)OCO      NCNC(=O)OCO      -0.716            -0.771            >99
NC(O)=C1CCO1     NC(=O)C1CCO1     -1.175            -1.180            >99
N=C(O)C1CCO1     NC(=O)C1CCO1     -0.539            -0.556            >99
C#CNC=C(O)O      C#CNCC(=O)O      -1.006            -1.026            >99
C#CCCCCC(=C)O    C#CCCCCC(C)=O    -0.513            -0.556            >99
C#CCCCC=C(C)O    C#CCCCCC(C)=O    -0.358            -0.409            >99